Tautomers, calculated (isolated molecules, 298.15 K, ±1.7 kJ/mol):

{"tautomer_a": "C=COC(C=C)C(N)=O", "tautomer_b": "C=COC(C=C)C(=N)O", "delta_h_a_to_b_kj_per_mol": 53, "delta_g_a_to_b_kj_per_mol": 55}
{"tautomer_a": "C=COC(C=C)C(N)=O", "tautomer_b": "C=COC(C=C)=C(N)O", "delta_h_a_to_b_kj_per_mol": 80, "delta_g_a_to_b_kj_per_mol": 81}
{"tautomer_a": "CSc1cccc(C(=O)NCC(F)(F)F)c1", "tautomer_b": "CSc1cccc(C(O)=NCC(F)(F)F)c1", "delta_h_a_to_b_kj_per_mol": 56, "delta_g_a_to_b_kj_per_mol": 56}